## Computed conformers (gas phase, atoms numbered as in the SMILES, hydrogens last, from a machine-learned potential, ±0.1 kcal/mol)

### C=C[C@@]12CSCN[C@@]1(Cl)[C@@H](CN)CC[C@H](C(N)=O)C2

| conformer | shape | energy above the lowest (kcal/mol) |
| --- | --- | --- |
| 1 | C1-C2-C3-C4 71°; C8-C10-C11-N12 -51°; C10-C11-N12-H31 -48°; C14-C15-C16-N17 131°; C15-C16-N17-H38 -3°; C2 on C3 axial; C19 on C3 equatorial; Cl9 on C8 axial; C10 on C8 equatorial; hydrogen bond N7-H···N12 1.93 Å | 0.00 |
| 2 | C1-C2-C3-C4 83°; C8-C10-C11-N12 -171°; C10-C11-N12-H31 54°; C14-C15-C16-N17 95°; C15-C16-N17-H38 -2°; C2 on C3 axial; C19 on C3 equatorial; Cl9 on C8 axial; C10 on C8 equatorial | 0.52 |
| 3 | C1-C2-C3-C4 70°; C8-C10-C11-N12 71°; C10-C11-N12-H31 176°; C14-C15-C16-N17 132°; C15-C16-N17-H38 -4°; C2 on C3 axial; C19 on C3 equatorial; Cl9 on C8 axial; C10 on C8 equatorial; hydrogen bond N7-H···N12 2.00 Å | 0.88 |
| 4 | C1-C2-C3-C4 80°; C8-C10-C11-N12 -170°; C10-C11-N12-H31 53°; C14-C15-C16-N17 159°; C15-C16-N17-H38 4°; C2 on C3 axial; C19 on C3 equatorial; Cl9 on C8 axial; C10 on C8 equatorial | 0.89 |
| 5 | C1-C2-C3-C4 94°; C8-C10-C11-N12 -68°; C10-C11-N12-H31 -171°; C14-C15-C16-N17 138°; C15-C16-N17-H38 -15°; C2 on C3 axial; C19 on C3 equatorial; Cl9 on C8 axial; C10 on C8 equatorial | 1.03 |

### C=C[C@@H](OC/C=C\C(C)=O)Oc1ccccc1

| conformer | shape | energy above the lowest (kcal/mol) |
| --- | --- | --- |
| 1 | C1-C2-C3-O4 -130°; C2-C3-O4-C5 61°; C3-O4-C5-C6 174°; O4-C5-C6-C7 175°; C6-C7-C8-C9 -177° | 0.00 |
| 2 | C1-C2-C3-O4 20°; C2-C3-O4-C5 68°; C3-O4-C5-C6 98°; O4-C5-C6-C7 179°; C6-C7-C8-C9 178° | 0.40 |
| 3 | C1-C2-C3-O4 102°; C2-C3-O4-C5 54°; C3-O4-C5-C6 166°; O4-C5-C6-C7 177°; C6-C7-C8-C9 -178° | 0.51 |
| 4 | C1-C2-C3-O4 111°; C2-C3-O4-C5 -80°; C3-O4-C5-C6 -177°; O4-C5-C6-C7 -180°; C6-C7-C8-C9 178° | 1.01 |
| 5 | C1-C2-C3-O4 131°; C2-C3-O4-C5 -172°; C3-O4-C5-C6 180°; O4-C5-C6-C7 -180°; C6-C7-C8-C9 -178° | 1.69 |

### N[C@@H](C(=O)NCCC(=O)O)c1ccccc1

| conformer | shape | energy above the lowest (kcal/mol) |
| --- | --- | --- |
| 1 | H17-N1-C2-C3 -168°; N1-C2-C3-O4 -157°; C2-C3-N5-C6 -180°; C3-N5-C6-C7 79°; N5-C6-C7-C8 64° | 0.00 |
| 2 | H17-N1-C2-C3 156°; N1-C2-C3-O4 -36°; C2-C3-N5-C6 172°; C3-N5-C6-C7 -80°; N5-C6-C7-C8 -64° | 0.30 |
| 3 | H17-N1-C2-C3 -88°; N1-C2-C3-O4 -11°; C2-C3-N5-C6 172°; C3-N5-C6-C7 -81°; N5-C6-C7-C8 -64° | 1.72 |
| 4 | H17-N1-C2-C3 75°; N1-C2-C3-O4 -160°; C2-C3-N5-C6 173°; C3-N5-C6-C7 74°; N5-C6-C7-C8 177° | 1.76 |
| 5 | H17-N1-C2-C3 38°; N1-C2-C3-O4 -37°; C2-C3-N5-C6 179°; C3-N5-C6-C7 -75°; N5-C6-C7-C8 -178° | 2.18 |

### CP(C)[C@@H](CO)c1cccc(NN)c1

| conformer | shape | energy above the lowest (kcal/mol) |
| --- | --- | --- |
| 1 | C1-P2-C4-C5 -84°; P2-C4-C5-O6 -64°; C4-C5-O6-H24 53°; P2-C4-C7-C8 -86°; C10-C11-N12-N13 -157° | 0.00 |
| 2 | C1-P2-C4-C5 -85°; P2-C4-C5-O6 -63°; C4-C5-O6-H24 53°; P2-C4-C7-C8 94°; C10-C11-N12-N13 -157° | 0.07 |
| 3 | C1-P2-C4-C5 78°; P2-C4-C5-O6 55°; C4-C5-O6-H24 -51°; P2-C4-C7-C8 110°; C10-C11-N12-N13 159° | 0.26 |
| 4 | C1-P2-C4-C5 74°; P2-C4-C5-O6 -177°; C4-C5-O6-H24 -57°; P2-C4-C7-C8 -59°; C10-C11-N12-N13 24° | 0.47 |
| 5 | C1-P2-C4-C5 78°; P2-C4-C5-O6 54°; C4-C5-O6-H24 -50°; P2-C4-C7-C8 105°; C10-C11-N12-N13 -26° | 0.85 |

### CC(=O)N[C@@]1(C(=O)O[C@@H]2CCS[C@@H]2OC(F)(F)F)CCCO1

| conformer | shape | energy above the lowest (kcal/mol) |
| --- | --- | --- |
| 1 | C1-C2-N4-C5 -177°; C2-N4-C5-C6 -176°; N4-C5-C6-O7 -3°; C5-C6-O8-C9 178°; C6-O8-C9-C10 -168° | 0.00 |
| 2 | C1-C2-N4-C5 -175°; C2-N4-C5-C6 -178°; N4-C5-C6-O7 -3°; C5-C6-O8-C9 177°; C6-O8-C9-C10 -168° | 0.07 |
| 3 | C1-C2-N4-C5 -174°; C2-N4-C5-C6 -178°; N4-C5-C6-O7 -6°; C5-C6-O8-C9 174°; C6-O8-C9-C10 -81° | 0.78 |
| 4 | C1-C2-N4-C5 165°; C2-N4-C5-C6 -55°; N4-C5-C6-O7 -25°; C5-C6-O8-C9 177°; C6-O8-C9-C10 -81° | 1.88 |
| 5 | C1-C2-N4-C5 164°; C2-N4-C5-C6 -54°; N4-C5-C6-O7 161°; C5-C6-O8-C9 -177°; C6-O8-C9-C10 -77° | 1.90 |

### CC(=O)N[C@@]1(C(=O)O[C@@H]2CCS[C@H]2OC(F)(F)F)CCCO1

| conformer | shape | energy above the lowest (kcal/mol) |
| --- | --- | --- |
| 1 | C1-C2-N4-C5 -173°; C2-N4-C5-C6 -177°; N4-C5-C6-O7 2°; C5-C6-O8-C9 180°; C6-O8-C9-C10 -168° | 0.00 |
| 2 | C1-C2-N4-C5 165°; C2-N4-C5-C6 -61°; N4-C5-C6-O7 -22°; C5-C6-O8-C9 169°; C6-O8-C9-C10 -78° | 0.90 |
| 3 | C1-C2-N4-C5 174°; C2-N4-C5-C6 -55°; N4-C5-C6-O7 157°; C5-C6-O8-C9 -178°; C6-O8-C9-C10 -144° | 1.75 |
| 4 | C1-C2-N4-C5 173°; C2-N4-C5-C6 50°; N4-C5-C6-O7 51°; C5-C6-O8-C9 175°; C6-O8-C9-C10 -80° | 1.90 |
| 5 | C1-C2-N4-C5 -166°; C2-N4-C5-C6 -180°; N4-C5-C6-O7 164°; C5-C6-O8-C9 -172°; C6-O8-C9-C10 -165° | 2.02 |